Calculated positions (bohr), relaxed molecules. Atoms in no particular order

atom x y z
H1 4.008 -2.975 -8.300
C2 -4.497 2.978 3.607
H3 5.855 0.331 -5.926
H4 8.077 -2.004 -5.058
H5 1.118 -3.802 0.176
O6 -7.092 3.754 3.850
H7 -5.574 3.719 7.561
C8 4.382 -2.542 -3.522
H9 4.501 -4.517 -2.982
C10 -5.335 4.571 5.715
H11 -3.518 3.904 2.068
H12 -2.204 -3.136 3.224
H13 -5.195 -0.611 5.432
H14 2.589 0.947 -2.958
O15 5.758 -3.108 -7.840
H16 -0.747 1.662 0.159
C17 -2.345 -1.152 2.730
C18 6.111 -1.692 -5.581
C19 2.701 -1.021 -2.386
C20 -4.032 0.266 3.994
H21 -4.904 6.571 5.691
C22 1.008 -1.837 -0.400
C23 -0.664 -0.297 0.748

Bonds of each atom but hydrogen, with their lengths:
C2: O6 2.719, C10 2.772, H11 2.046, C20 2.779
O6: C2 2.719, C10 2.689
C8: H9 2.051, C18 2.820, C19 2.536
C10: C2 2.772, O6 2.689, H7 2.047, H21 2.046
O15: H1 1.814, C18 2.689
C17: H12 2.049, C20 2.541, C23 2.736
C18: H3 2.068, H4 2.058, C8 2.820, O15 2.689
C19: C8 2.536, H14 2.052, C22 2.734
C20: C2 2.779, H13 2.047, C17 2.541
C22: H5 2.051, C19 2.734, C23 2.547
C23: H16 2.047, C17 2.736, C22 2.547

Double bonds: C8=C19, C17=C20, C22=C23

SMILES: OC/C=C/C=C/C=C\[C@@H]1CO1

Atoms in the order of the SMILES: O15, C18, C8, C19, C22, C23, C17, C20, C2, C10, O6

atom x y z
H1 4.299 6.260 -2.512
C2 0.119 -0.299 0.086
H3 -5.137 -6.748 2.692
O4 2.270 3.275 -1.305
H5 -6.476 -3.633 1.844
C6 -4.834 -4.834 2.052
H7 4.948 -0.356 2.008
H8 1.592 7.084 -0.671
H9 1.199 6.070 -3.835
H10 3.136 -4.397 1.097
Si11 3.337 -1.757 0.223
O12 -1.939 3.644 -0.927
C13 -0.049 2.382 -0.746
C14 -2.515 -3.965 1.529
H15 -0.893 -5.191 1.745
C16 2.328 5.847 -2.135
C17 -2.109 -1.397 0.671
H18 4.515 -1.750 -2.300
H19 -3.794 -0.234 0.483

Bonds of each atom but hydrogen, with their lengths:
C2: Si11 3.536, C13 2.812, C17 2.552
O4: C13 2.547, C16 2.703
C6: H3 2.041, H5 2.045, C14 2.531
Si11: C2 3.536, H7 2.783, H10 2.788, H18 2.784
O12: C13 2.280
C13: C2 2.812, O4 2.547, O12 2.280
C14: C6 2.531, H15 2.045, C17 2.738
C16: H1 2.049, O4 2.703, H8 2.053, H9 2.053
C17: C2 2.552, C14 2.738, H19 2.056

Double bonds: C2=C17, C6=C14, O12=C13

SMILES: C=C/C=C(\[SiH3])C(=O)OC

Atoms in the order of the SMILES: C6, C14, C17, C2, Si11, C13, O12, O4, C16

atom x y z
H1 -3.586 3.145 4.030
C2 5.828 -2.480 1.825
H3 -3.125 -2.287 2.073
H4 -5.894 -0.399 1.897
C5 -2.453 1.474 3.637
C6 -2.548 0.962 -0.395
O7 0.827 -0.570 -6.300
H8 -3.688 2.546 -1.051
H9 5.997 -3.625 0.124
H10 7.527 -1.331 1.990
C11 -0.529 2.016 1.484
C12 -1.684 -0.615 -2.603
C13 1.733 0.455 1.634
C14 -0.199 0.904 -4.487
H15 -3.292 -1.446 -3.596
C16 -3.839 -0.368 1.851
H17 -0.499 -2.178 -1.974
O18 0.072 3.162 -4.454
H19 5.752 -3.746 3.444
H20 1.718 0.557 -7.423
H21 -0.007 3.982 1.187
C22 3.578 -0.887 1.717
H23 -1.689 0.725 5.389

Bonds of each atom but hydrogen, with their lengths:
C2: H9 2.057, H10 2.058, H19 2.057, C22 2.759
C5: H1 2.057, C11 2.938, C16 2.916, H23 2.053
C6: H8 2.059, C11 2.953, C12 2.848, C16 2.912
O7: C14 2.552, H20 1.823
C11: C5 2.938, C6 2.953, C13 2.752, H21 2.056
C12: C6 2.848, C14 2.839, H15 2.065, H17 2.060
C13: C11 2.752, C22 2.283
C14: O7 2.552, C12 2.839, O18 2.274
C16: H3 2.060, H4 2.056, C5 2.916, C6 2.912
O18: C14 2.274
C22: C2 2.759, C13 2.283

Double bond: C14=O18
Triple bond: C13#C22

SMILES: CC#C[C@@H]1CC[C@@H]1CC(=O)O

Atoms in the order of the SMILES: C2, C22, C13, C11, C5, C16, C6, C12, C14, O18, O7